**Conformers, calculated (isolated molecules, atoms numbered as in the SMILES, hydrogens last, machine-learned potential, ±0.4 kJ/mol)**

O=S(=O)(N[C@@H]1CCC[C@H]2CCCOC[C@H]2N1)c1ccccc1:

{"conformer": "1", "shape": "O1-S2-N4-C5 -51°; S2-N4-C5-C6 -157°; O1-S2-C17-C18 17°", "delta_e_kj_per_mol": 0.0}
{"conformer": "2", "shape": "O1-S2-N4-C5 156°; S2-N4-C5-C6 -156°; O1-S2-C17-C18 46°", "delta_e_kj_per_mol": 5.4}
{"conformer": "3", "shape": "O1-S2-N4-C5 -32°; S2-N4-C5-C6 -166°; O1-S2-C17-C18 -172°; hydrogen bond N16-H···O1 2.19 Å", "delta_e_kj_per_mol": 6.1}
{"conformer": "4", "shape": "O1-S2-N4-C5 -28°; S2-N4-C5-C6 -164°; O1-S2-C17-C18 -162°; hydrogen bond N16-H···O1 2.21 Å", "delta_e_kj_per_mol": 6.2}
{"conformer": "5", "shape": "O1-S2-N4-C5 178°; S2-N4-C5-C6 -156°; O1-S2-C17-C18 33°", "delta_e_kj_per_mol": 8.2}

Nc1ccc([C@@H]2C(=O)OC[C@H]2CO)cc1:

{"conformer": "1", "shape": "H16-N1-C2-C3 -27°; C4-C5-C6-C7 43°; C10-C11-C12-O13 59°; C11-C12-O13-H26 177°", "delta_e_kj_per_mol": 0.0}
{"conformer": "2", "shape": "H16-N1-C2-C3 157°; C4-C5-C6-C7 47°; C10-C11-C12-O13 -61°; C11-C12-O13-H26 -176°", "delta_e_kj_per_mol": 3.0}
{"conformer": "3", "shape": "H16-N1-C2-C3 -26°; C4-C5-C6-C7 -132°; C10-C11-C12-O13 -171°; C11-C12-O13-H26 -50°", "delta_e_kj_per_mol": 3.2}
{"conformer": "4", "shape": "H16-N1-C2-C3 157°; C4-C5-C6-C7 -164°; C10-C11-C12-O13 -64°; C11-C12-O13-H26 177°", "delta_e_kj_per_mol": 4.8}
{"conformer": "5", "shape": "H16-N1-C2-C3 -157°; C4-C5-C6-C7 -173°; C10-C11-C12-O13 177°; C11-C12-O13-H26 -173°", "delta_e_kj_per_mol": 5.5}

CC[C@@H]1C[C@@H](S)N[C@@H](C)[C@@H]1NC(=O)c1cc(OC)cc2cnoc12:

{"conformer": "1", "shape": "C1-C2-C3-C4 -66°; C4-C5-S6-H34 179°; C8-C10-N11-C12 154°; C10-N11-C12-O13 0°; N11-C12-C14-C15 -179°; C2 on C3 axial; S6 on C5 equatorial; C9 on C8 equatorial; N11 on C10 equatorial", "delta_e_kj_per_mol": 0.0}
{"conformer": "2", "shape": "C1-C2-C3-C4 -174°; C4-C5-S6-H34 61°; C8-C10-N11-C12 76°; C10-N11-C12-O13 -1°; N11-C12-C14-C15 -178°", "delta_e_kj_per_mol": 10.0}
{"conformer": "3", "shape": "C1-C2-C3-C4 -176°; C4-C5-S6-H34 68°; C8-C10-N11-C12 110°; C10-N11-C12-O13 0°; N11-C12-C14-C15 178°", "delta_e_kj_per_mol": 11.1}
{"conformer": "4", "shape": "C1-C2-C3-C4 -176°; C4-C5-S6-H34 -77°; C8-C10-N11-C12 109°; C10-N11-C12-O13 0°; N11-C12-C14-C15 178°", "delta_e_kj_per_mol": 12.2}
{"conformer": "5", "shape": "C1-C2-C3-C4 -73°; C4-C5-S6-H34 174°; C8-C10-N11-C12 136°; C10-N11-C12-O13 -2°; N11-C12-C14-C15 -179°", "delta_e_kj_per_mol": 19.0}

CO/C=C/[Si](C)(C)C:

{"conformer": "1", "shape": "C1-O2-C3-C4 0°; C3-C4-Si5-C6 61°", "delta_e_kj_per_mol": 0.0}
{"conformer": "2", "shape": "C1-O2-C3-C4 -176°; C3-C4-Si5-C6 120°", "delta_e_kj_per_mol": 4.4}

CO/C=C\[Si](C)(C)C:

{"conformer": "1", "shape": "C1-O2-C3-C4 173°; C3-C4-Si5-C6 62°", "delta_e_kj_per_mol": 0.0}
{"conformer": "2", "shape": "C1-O2-C3-C4 5°; C3-C4-Si5-C6 69°", "delta_e_kj_per_mol": 11.4}

CP(C)N1CSc2c1ccnc2[Si](C)(C)C:

{"conformer": "1", "shape": "C1-P2-N4-C5 -44°; N11-C12-Si13-C14 125°", "delta_e_kj_per_mol": 0.0}
{"conformer": "2", "shape": "C1-P2-N4-C5 -157°; N11-C12-Si13-C14 -111°", "delta_e_kj_per_mol": 5.4}